Computed reaction enthalpies from bond strengths (isolated molecules, 298.15 K, bond dissociation enthalpies in kJ/mol, machine-learned potential, ±2 kJ/mol):

C#Cc1cnccc1Br + F -> C#Cc1cnccc1F + Br
Broken: C-Br in C#Cc1cnccc1Br 341.2, F-H in F 570.3
Formed: C-F in C#Cc1cnccc1F 528.2, Br-H in Br 364.7
ΔH = 911.5 - 892.9 = 18.6 kJ/mol